## Proton affinities, computed (isolated molecules, 298.15 K, ±2 kJ/mol)

### CSCCCCC(C)=O

ion formed,atom,proton affinity (kJ/mol)
C[SH+]CCCCC(C)=O,S,898.6
CSCCCCC(C)=[OH+],O,893.8

### NCc1ccnc([N+](=O)[O-])n1

ion formed,atom,proton affinity (kJ/mol)
[NH3+]Cc1ccnc([N+](=O)[O-])n1,N,891.5
NCc1ccnc([N+](=O)[O-])[nH+]1,N,889.1
NCc1cc[nH+]c([N+](=O)[O-])n1,N,871.9

### N#CC(=O)C(=O)c1ccco1

ion formed,atom,proton affinity (kJ/mol)
N#CC(=O)C(=[OH+])c1ccco1,O,811.5
[NH+]#CC(=O)C(=O)c1ccco1,N,769.6
N#CC(=[OH+])C(=O)c1ccco1,O,746.4

### COC1CCCCC1c1ccccc1

ion formed,atom,proton affinity (kJ/mol)
C[OH+]C1CCCCC1c1ccccc1,O,872.1

### COc1coc(S(C)(=O)=O)n1

ion formed,atom,proton affinity (kJ/mol)
COc1coc(S(C)(=O)=O)[nH+]1,N,870.4
COc1coc(S(C)(=O)=[OH+])n1,O,802.0
C[OH+]c1coc(S(C)(=O)=O)n1,O,726.1